## Calculated enthalpies of homolysis (isolated molecules, 298.15 K, some bonds left out, from a machine-learned potential, ±0.02 eV)

### CNc1ccc(F)[nH]1

| bond | radicals formed | enthalpy of homolysis (eV) |
| --- | --- | --- |
| C-N | [CH3] + [NH]c1ccc(F)[nH]1 | 2.521 |
| N-H | CNC1=CC=C(F)[N]1 + [H] | 2.987 |
| N-H | C[N]c1ccc(F)[nH]1 + [H] | 3.271 |
| C-H | [CH2]Nc1ccc(F)[nH]1 + [H] | 4.024 |
| C-N | C[NH] + Fc1cc[c][nH]1 | 4.558 |
| C-H | CNc1[c]cc(F)[nH]1 + [H] | 5.191 |
| C-H | CNc1c[c]c(F)[nH]1 + [H] | 5.238 |
| C-F | CNc1cc[c][nH]1 + [F] | 5.552 |

### CNc1ccc(O)cc1

| bond | radicals formed | enthalpy of homolysis (eV) |
| --- | --- | --- |
| C-N | [CH3] + [NH]c1ccc(O)cc1 | 2.985 |
| O-H | CNc1ccc([O])cc1 + [H] | 3.441 |
| N-H | C[N]c1ccc(O)cc1 + [H] | 3.704 |
| C-H | [CH2]Nc1ccc(O)cc1 + [H] | 3.957 |
| C-N | C[NH] + Oc1cc[c]cc1 | 4.315 |
| C-O | CNc1cc[c]cc1 + [OH] | 4.793 |
| C-H | CNc1[c]cc(O)cc1 + [H] | 4.889 |
| C-H | CNc1c[c]c(O)cc1 + [H] | 4.897 |

### CNc1cccc(C)n1

| bond | radicals formed | enthalpy of homolysis (eV) |
| --- | --- | --- |
| C-N | [CH3] + Cc1cccc([NH])n1 | 3.289 |
| C-H | [CH2]c1cccc(NC)n1 + [H] | 3.916 |
| N-H | C[N]c1cccc(C)n1 + [H] | 3.983 |
| C-C | CNc1ccc[c]n1 + [CH3] | 4.317 |
| C-H | CNc1c[c]cc(C)n1 + [H] | 4.847 |
| C-H | CNc1[c]ccc(C)n1 + [H] | 4.903 |
| C-H | CNc1cc[c]c(C)n1 + [H] | 4.947 |